## Conformers, computed (gas phase, atoms numbered as in the SMILES, hydrogens last, from a machine-learned potential, ±0.1 kcal/mol)

### O=Cc1cccc(OCc2ccccc2)c1

conformer,shape,energy above the lowest (kcal/mol)
1,O1-C2-C3-C4 179°; C6-C7-O8-C9 179°; C7-O8-C9-C10 -73°; O8-C9-C10-C11 141°,0.00
2,O1-C2-C3-C4 180°; C6-C7-O8-C9 -179°; C7-O8-C9-C10 -179°; O8-C9-C10-C11 58°,0.55
3,O1-C2-C3-C4 0°; C6-C7-O8-C9 176°; C7-O8-C9-C10 73°; O8-C9-C10-C11 -153°,0.63
4,O1-C2-C3-C4 -1°; C6-C7-O8-C9 -4°; C7-O8-C9-C10 74°; O8-C9-C10-C11 30°,0.76

### O=C(Nc1ccc(F)cc1)Nc1cccs1

conformer,shape,energy above the lowest (kcal/mol)
1,O1-C2-N3-C4 -1°; C2-N3-C4-C5 4°; O1-C2-N11-C12 167°; C2-N11-C12-C13 88°,0.00
2,O1-C2-N3-C4 -175°; C2-N3-C4-C5 -65°; O1-C2-N11-C12 0°; C2-N11-C12-C13 179°,1.52
3,O1-C2-N3-C4 4°; C2-N3-C4-C5 -19°; O1-C2-N11-C12 1°; C2-N11-C12-C13 179°,2.03

### Cc1cnc(CO)cc1C=O

conformer,shape,energy above the lowest (kcal/mol)
1,N4-C5-C6-O7 0°; C5-C6-O7-H18 0°; C8-C9-C10-O11 -180°; hydrogen bond O7-H···N4 1.99 Å,0.00
2,N4-C5-C6-O7 0°; C5-C6-O7-H18 0°; C8-C9-C10-O11 1°; hydrogen bond O7-H···N4 1.99 Å,0.76
3,N4-C5-C6-O7 -180°; C5-C6-O7-H18 180°; C8-C9-C10-O11 -179°,1.38
4,N4-C5-C6-O7 176°; C5-C6-O7-H18 -179°; C8-C9-C10-O11 0°,2.78